**Computed torsional profiles (isolated molecules, the rest relaxed at each angle, atoms numbered as in the SMILES, hydrogens last, ±0.1 kcal/mol)**

N#Cc1ccc(/C=C/C=N)cc1:

C5-C6-C7-C8 angle (degrees): relative energy (kcal/mol)
- 0: 0.0
- 60: 2.6
- 120: 2.6
- 180: 0.0
- 240: 2.6
- 300: 2.6

C/N=C/[C@@H]1CO1:

N2-C3-C4-C5 angle (degrees): relative energy (kcal/mol)
- 0: 2.7
- 60: 3.4
- 120: 5.6
- 180: 1.4
- 240: 0.9
- 300: 3.2

CS[C@@H]1NC(=O)NC1=O:

C1-S2-C3-N4 angle (degrees): relative energy (kcal/mol)
- 0: 5.1
- 60: 0.0
- 120: 3.7
- 180: 0.7
- 240: 3.0
- 300: 2.8

C#C/C=N/C(C)=O:

C3-N4-C5-C6 angle (degrees): relative energy (kcal/mol)
- 0: 5.8
- 60: 2.8
- 120: 0.3
- 180: 0.9
- 240: 0.3
- 300: 2.8